## Calculated torsional energies (isolated molecules, the rest relaxed at each angle, atoms numbered as in the SMILES, hydrogens last, machine-learned potential, ±0.4 kJ/mol)

### C1=C[C@@H](Cc2ccccc2)CCC1

C2-C3-C4-C5 angle (degrees): torsional energy (kJ/mol)
-120: 16
-60: 1
0: 22
60: 4
120: 21
180: 0

### C=C(C)C(=O)O

C1-C2-C4-O5 angle (degrees): torsional energy (kJ/mol)
-120: 15
-60: 16
0: 3
60: 16
120: 15
180: 0

### CO/C=C/F

C1-O2-C3-C4 angle (degrees): torsional energy (kJ/mol)
-120: 8
-60: 18
0: 0
60: 18
120: 8
180: 8

### CC#CCOC

C3-C4-O5-C6 angle (degrees): torsional energy (kJ/mol)
-120: 13
-60: 0
0: 17
60: 0
120: 13
180: 4